Distorted molecules: calculated positions (pm) and forces (nN, ±0.014); atoms in the order of the SMILES, hydrogens last

# C=CCCCCC(=O)OO

Energy above the relaxed shape: 1271 zJ

atom x y z Fx Fy Fz
C1 61.3 -94.1 -330.2 -2.515 -2.256 6.035
C2 80.7 -135.6 -189.0 -17.836 -8.097 -17.822
C3 152.5 -74.5 -106.1 21.149 9.826 14.387
C4 109.2 -18.1 36.2 -11.810 -3.260 -9.510
C5 15.9 105.2 8.7 3.120 -0.389 -8.753
C6 -30.3 155.8 126.5 -16.912 0.369 3.878
C7 -150.8 46.8 195.8 -1.217 0.880 -14.358
O8 -231.2 -5.7 101.4 5.031 2.146 9.304
O9 -158.2 35.3 321.8 7.964 7.816 0.065
O10 -234.0 -58.9 364.0 -5.999 -6.593 3.835
H11 -29.5 -138.7 -390.0 3.611 1.386 1.842
H12 105.1 3.5 -356.7 0.052 -1.381 -0.393
H13 -15.5 -211.7 -150.2 5.117 2.927 -1.545
H14 233.1 21.3 -156.2 -4.090 -4.224 1.661
H15 252.5 -151.1 -66.5 -3.827 2.483 -1.692
H16 185.4 8.6 91.5 5.997 1.102 4.889
H17 27.3 -98.5 71.0 3.659 2.497 0.242
H18 -65.9 85.0 -67.5 1.395 -0.476 1.909
H19 58.9 203.5 -39.7 0.682 -3.335 0.683
H20 -116.4 235.1 109.7 3.839 -1.062 0.982
H21 29.9 164.2 202.7 5.512 2.276 6.050
H22 -270.6 -79.7 279.1 -2.922 -2.632 -1.690

# CS(=O)(=O)[C@@H]1O[C@@H]1c1ccc([N+](=O)[O-])cc1

Energy above the relaxed shape: 93 zJ

atom x y z Fx Fy Fz
C1 -213.4 -140.1 -302.8 -3.301 1.746 -1.272
S2 -190.9 -61.7 -148.5 1.340 -0.196 -0.446
O3 -106.4 -144.0 -69.3 0.864 -0.391 0.306
O4 -316.5 -22.6 -98.1 -2.454 0.979 0.811
C5 -107.4 90.9 -193.1 1.017 -2.628 1.141
O6 27.2 76.6 -234.7 -0.264 0.771 0.798
C7 -0.7 143.7 -108.0 -0.326 3.603 -3.492
C8 51.4 87.0 12.0 2.065 -1.818 4.773
C9 153.0 -11.8 11.0 -0.589 -0.688 -1.635
C10 203.4 -68.6 127.3 -2.876 3.952 0.540
C11 152.7 -14.0 247.3 2.843 -2.947 0.555
N12 211.9 -68.9 376.8 -2.577 2.162 -5.939
O13 169.1 -22.1 476.0 -1.247 1.492 4.899
O14 294.1 -152.8 363.6 3.393 -3.372 0.439
C15 59.2 83.0 257.5 -1.271 1.487 -2.500
C16 8.2 135.5 137.3 0.342 -0.617 -0.879
H17 -271.2 -231.7 -284.9 0.598 0.324 -0.017
H18 -274.3 -71.5 -369.0 0.890 -1.201 1.302
H19 -120.2 -154.7 -349.0 1.940 -0.847 -0.715
H20 -169.8 153.5 -249.5 -1.183 1.481 -1.159
H21 9.9 256.7 -115.9 -0.161 -2.361 0.102
H22 184.7 -51.1 -87.2 -0.182 0.528 1.067
H23 280.2 -138.9 126.4 1.465 -1.709 0.142
H24 26.3 121.4 350.8 -0.181 0.127 0.988
H25 -66.7 213.2 139.3 -0.141 0.121 0.196

# C(=C/C1CCC1)/C=C/c1ccccc1

Energy above the relaxed shape: 1117 zJ

atom x y z Fx Fy Fz
C1 169.0 61.1 -60.1 -7.116 1.237 3.555
C2 150.7 194.2 -68.3 -3.631 -0.991 2.880
C3 21.0 260.4 -33.5 12.539 13.488 -10.534
C4 4.4 397.9 38.6 7.882 -0.723 5.982
C5 -92.7 457.0 -55.1 5.331 2.943 -5.432
C6 -32.8 345.1 -174.8 -6.469 -1.415 13.283
C7 65.7 -39.0 -0.8 16.139 0.295 -4.783
C8 96.4 -165.3 2.6 8.300 -5.213 -3.686
C9 20.1 -283.8 26.6 -2.505 1.815 3.905
C10 -105.9 -246.4 77.9 -5.486 -8.457 2.410
C11 -195.5 -368.0 124.9 1.436 4.619 -3.102
C12 -146.2 -498.9 122.1 8.401 10.332 -4.081
C13 -12.5 -522.2 80.2 3.874 3.448 -1.571
C14 75.2 -416.7 35.9 -4.341 2.050 0.583
H15 263.3 33.5 -69.4 6.467 -3.147 -1.297
H16 227.7 262.8 -89.3 1.656 0.665 -0.871
H17 -49.2 212.9 -5.9 -14.270 -11.552 5.357
H18 117.3 444.5 45.0 -4.381 -0.778 -0.990
H19 -15.0 387.5 154.6 -0.332 0.435 -3.512
H20 -79.9 570.0 -87.4 -0.285 -3.597 1.284
H21 -188.8 442.5 -25.2 -4.477 -1.016 0.790
H22 36.9 399.7 -212.4 6.976 4.143 -4.985
H23 -117.2 311.2 -221.6 -2.015 -1.949 -3.081
H24 -17.5 -1.9 2.9 -14.646 5.738 1.836
H25 206.6 -198.5 -37.9 -3.684 2.009 1.838
H26 -155.5 -147.4 95.1 1.800 -1.514 -1.018
H27 -307.5 -349.3 135.1 2.797 -0.402 0.682
H28 -202.3 -568.3 150.3 -7.264 -9.508 3.483
H29 48.9 -609.8 71.0 -1.606 -1.941 1.019
H30 182.4 -422.0 12.1 -1.093 -1.018 0.060